Conformers (calculated, isolated molecules, atoms numbered as in the SMILES, hydrogens last, from a machine-learned potential, ±0.4 kJ/mol)

C#CC[C@H]1C[N@@]1F:

| conformer | shape | relative energy (kJ/mol) |
| --- | --- | --- |
| 1 | C2-C3-C4-C5 91° | 0.0 |
| 2 | C2-C3-C4-C5 -153° | 2.2 |

C#CC[C@H]1C[N@]1O:

| conformer | shape | relative energy (kJ/mol) |
| --- | --- | --- |
| 1 | C2-C3-C4-C5 87°; C5-N6-O7-H14 140° | 0.0 |
| 2 | C2-C3-C4-C5 -155°; C5-N6-O7-H14 166° | 1.0 |
| 3 | C2-C3-C4-C5 -22°; C5-N6-O7-H14 138° | 2.3 |

C#CC[C@H]1C[N@@]1O:

| conformer | shape | relative energy (kJ/mol) |
| --- | --- | --- |
| 1 | C2-C3-C4-C5 -151°; C5-N6-O7-H14 -176° | 0.0 |
| 2 | C2-C3-C4-C5 93°; C5-N6-O7-H14 -150° | 0.1 |

C#CC[C@H]1C[N@]1OC:

| conformer | shape | relative energy (kJ/mol) |
| --- | --- | --- |
| 1 | C2-C3-C4-C5 -154°; C5-N6-O7-C8 -164° | 0.0 |
| 2 | C2-C3-C4-C5 89°; C5-N6-O7-C8 102° | 0.8 |
| 3 | C2-C3-C4-C5 -21°; C5-N6-O7-C8 102° | 3.2 |

C#CC[C@H]1C[N@]1OC(F)(F)F:

| conformer | shape | relative energy (kJ/mol) |
| --- | --- | --- |
| 1 | C2-C3-C4-C5 87°; C5-N6-O7-C8 119°; N6-O7-C8-F9 62° | 0.0 |
| 2 | C2-C3-C4-C5 88°; C5-N6-O7-C8 146°; N6-O7-C8-F9 -180° | 0.0 |
| 3 | C2-C3-C4-C5 -21°; C5-N6-O7-C8 -178°; N6-O7-C8-F9 178° | 1.3 |
| 4 | C2-C3-C4-C5 -155°; C5-N6-O7-C8 158°; N6-O7-C8-F9 60° | 1.9 |

C#CC[C@H]1C[N@@]1OC(F)(F)F:

| conformer | shape | relative energy (kJ/mol) |
| --- | --- | --- |
| 1 | C2-C3-C4-C5 93°; C5-N6-O7-C8 -143°; N6-O7-C8-F9 180° | 0.0 |
| 2 | C2-C3-C4-C5 -150°; C5-N6-O7-C8 -157°; N6-O7-C8-F9 -60° | 0.6 |
| 3 | C2-C3-C4-C5 0°; C5-N6-O7-C8 -175°; N6-O7-C8-F9 -61° | 2.8 |